## Computed conformers (gas phase, atoms numbered as in the SMILES, hydrogens last, from a machine-learned potential, ±0.004 eV)

### CO[C@H]1C[C@@H]1S(C)(=O)=O

| conformer | shape | energy above the lowest (eV) |
| --- | --- | --- |
| 1 | C1-O2-C3-C4 -154°; C4-C5-S6-C7 81° | 0.000 |
| 2 | C1-O2-C3-C4 -154°; C4-C5-S6-C7 -150° | 0.027 |
| 3 | C1-O2-C3-C4 83°; C4-C5-S6-C7 -149° | 0.032 |
| 4 | C1-O2-C3-C4 87°; C4-C5-S6-C7 81° | 0.057 |

### CO[C@H]1C[C@]2(B(O)O)CN[C@H](SCc3cc(C=O)ncn3)[C@@H]2N1

| conformer | shape | energy above the lowest (eV) |
| --- | --- | --- |
| 1 | C1-O2-C3-C4 85°; C4-C5-B6-O7 43°; C5-B6-O7-H30 2°; C5-B6-O8-H31 -177°; N10-C11-S12-C13 52°; hydrogen bond O7-H···O2 1.79 Å | 0.000 |
| 2 | C1-O2-C3-C4 78°; C4-C5-B6-O7 -35°; C5-B6-O7-H30 -177°; C5-B6-O8-H31 178°; N10-C11-S12-C13 88°; hydrogen bond N10-H···N21 2.30 Å | 0.298 |
| 3 | C1-O2-C3-C4 168°; C4-C5-B6-O7 -155°; C5-B6-O7-H30 -177°; C5-B6-O8-H31 176°; N10-C11-S12-C13 51° | 0.368 |
| 4 | C1-O2-C3-C4 78°; C4-C5-B6-O7 -28°; C5-B6-O7-H30 -176°; C5-B6-O8-H31 176°; N10-C11-S12-C13 51° | 0.470 |
| 5 | C1-O2-C3-C4 74°; C4-C5-B6-O7 -157°; C5-B6-O7-H30 -178°; C5-B6-O8-H31 176°; N10-C11-S12-C13 170° | 0.563 |